Geometry (calculated, gas phase, Å, at the energy minimum)

21
C11H6N2OS
H -3.2292 2.8762 -0.3800
C -0.5383 2.1842 -0.1355
N 0.3811 2.8503 -0.3646
H 1.3480 -0.0491 -2.8532
C -2.9719 -0.3213 1.0331
H 3.6176 -0.7441 -2.1305
H 3.9569 -1.4841 0.2336
C 1.5259 -0.3714 -1.8361
C -1.6962 1.4094 0.1789
N 0.4712 -0.3541 -1.0222
C -1.6988 0.1026 0.7691
C 2.9825 -1.1735 -0.1151
C 1.8919 -1.1746 0.7409
C 2.7964 -0.7643 -1.4294
C 0.6660 -0.7474 0.2393
O -0.5749 -1.4649 2.1139
S -4.1471 0.8158 0.5569
H 1.9634 -1.4906 1.7706
C -2.9609 1.9130 0.0187
H -3.2496 -1.2609 1.4805
C -0.5340 -0.7509 1.1311
SMILES: N#Cc1cscc1C(=O)c1ccccn1